Electron affinities of radicals, calculated (isolated molecules, 298.15 K, from a machine-learned potential, ±2 kJ/mol)

| radical | anion | electron affinity (kJ/mol) |
| --- | --- | --- |
| N#C[CH]Cc1ccc(C(F)(F)F)cc1 | N#C[CH-]Cc1ccc(C(F)(F)F)cc1 | 181 |
| N#C[CH]Cc1ccc([N+](=O)[O-])cc1 | N#C[CH-]Cc1ccc([N+](=O)[O-])cc1 | 199 |